**Reaction thermochemistry, calculated (isolated molecules, 298.15 K, machine-learned potential, ±3 kJ/mol)**

{"reaction": "CS(=O)c1cncs1 + nitric acid (O[N+](=O)[O-]) -> CS(=O)c1cnc([N+](=O)[O-])s1 + water (O)", "type": "nitration of the aromatic ring with nitric acid", "heat_of_reaction_kj_per_mol": -93.9}
{"reaction": "CS(=O)c1cncs1 + chlorine (ClCl) -> O=S(CCl)c1cncs1 + hydrogen chloride (Cl)", "type": "chlorination of a saturated carbon", "heat_of_reaction_kj_per_mol": -105.3}